**Computed reaction energies (gas phase, 298.15 K, ±2 to 4 kJ/mol)**

reaction: type; ΔH (kJ/mol); ΔG (kJ/mol)
- CCN1CCC(NC(C)=O)C(Cl)C1=O + Cl → CCN1CCC(NC(C)=O)CC1=O + ClCl: reverse of the chlorination of a saturated carbon; 116; 114
- CC(F)[SiH3] + CN(C)C → CN(C)CC(F)[SiH3] + C: reverse of the exchange of groups with methane; -18; -11
- CC(C)(Cl)CCCCCC(F)(F)F + Cl → CC(C)CCCCCC(F)(F)F + ClCl: reverse of the chlorination of a saturated carbon; 143; 139
- COC(=O)C(N)(C#N)CS + O → N#CC(N)(CS)C(=O)O + CO: reverse of the esterification with methanol; 21; 20
- C=CCOC(CC(=O)O)C(C)Br → C=CCOC(C=C)CC(=O)O + Br: reverse of the addition of hydrogen bromide to the C=C bond; 76; 27
- O=C1CC(C=NO)CCN1Br + O → O=CC1CCN(Br)C(=O)C1 + NO: reverse of the oxime formation; 56; 49
- NC(=O)c1cccc2c([N+](=O)[O-])cc3ccccc3c12 + O → NC(=O)c1cccc2ccc3ccccc3c12 + O[N+](=O)[O-]: reverse of the nitration of the aromatic ring with nitric acid; 108; 103
- CNC1(CC(=O)O)CCCC1N + N → CNC1(CC(N)=O)CCCC1N + O: reverse of the hydrolysis of the C(=O)-N bond; -6; -7
- O=Cc1cc(Cl)c2c([N+](=O)[O-])c[nH]c2c1 + Cl → O=Cc1ccc2c([N+](=O)[O-])c[nH]c2c1 + ClCl: reverse of the chlorination of the aromatic ring; 93; 91
- CS(=O)C1(Br)CC1c1ccc(C#N)cc1 → CS(=O)C1=CC1c1ccc(C#N)cc1 + Br: reverse of the addition of hydrogen bromide to the C=C bond; 171; 122
- CCc1cc(S(C)(=O)=O)sn1 + CCc1ccccc1 → CS(=O)(=O)c1cc(CCCc2ccccc2)ns1 + C: reverse of the exchange of groups with methane; -24; -5